**Bond dissociation enthalpy by substituent (calculated, isolated molecules, 298.15 K, ±2 kJ/mol)**

{"substituent": "bromo", "molecule": "CCC(N)CBr", "product": "CC[C](N)CBr + [H]", "bond_dissociation_enthalpy_kj_per_mol": 352}
{"substituent": "methylthio", "molecule": "CCC(N)CSC", "product": "CC[C](N)CSC + [H]", "bond_dissociation_enthalpy_kj_per_mol": 377}
{"substituent": "trifluoromethyl", "molecule": "CCC(N)CC(F)(F)F", "product": "CC[C](N)CC(F)(F)F + [H]", "bond_dissociation_enthalpy_kj_per_mol": 381}
{"substituent": "vinyl", "molecule": "C=CCC(N)CC", "product": "C=CC[C](N)CC + [H]", "bond_dissociation_enthalpy_kj_per_mol": 382}
{"substituent": "formyl", "molecule": "CCC(N)CC=O", "product": "CC[C](N)CC=O + [H]", "bond_dissociation_enthalpy_kj_per_mol": 382}
{"substituent": "acetyl", "molecule": "CCC(N)CC(C)=O", "product": "CC[C](N)CC(C)=O + [H]", "bond_dissociation_enthalpy_kj_per_mol": 382}
{"substituent": "fluoro", "molecule": "CCC(N)CF", "product": "CC[C](N)CF + [H]", "bond_dissociation_enthalpy_kj_per_mol": 382}
{"substituent": "carbamoyl", "molecule": "CCC(N)CC(N)=O", "product": "CC[C](N)CC(N)=O + [H]", "bond_dissociation_enthalpy_kj_per_mol": 383}
{"substituent": "methoxy", "molecule": "CCC(N)COC", "product": "CC[C](N)COC + [H]", "bond_dissociation_enthalpy_kj_per_mol": 384}
{"substituent": "hydroxy", "molecule": "CCC(N)CO", "product": "CC[C](N)CO + [H]", "bond_dissociation_enthalpy_kj_per_mol": 385}
{"substituent": "hydroxymethyl", "molecule": "CCC(N)CCO", "product": "CC[C](N)CCO + [H]", "bond_dissociation_enthalpy_kj_per_mol": 386}
{"substituent": "ethynyl", "molecule": "C#CCC(N)CC", "product": "C#CC[C](N)CC + [H]", "bond_dissociation_enthalpy_kj_per_mol": 386}

{"substituent": "dihydroxyboryl", "molecule": "C=Cc1nccc(B(O)O)n1", "product": "C=Cc1n[c]cc(B(O)O)n1 + [H]", "bond_dissociation_enthalpy_kj_per_mol": 443}
{"substituent": "H", "molecule": "C=Cc1ncccn1", "product": "C=Cc1n[c]ccn1 + [H]", "bond_dissociation_enthalpy_kj_per_mol": 444}
{"substituent": "aminomethyl", "molecule": "C=Cc1nccc(CN)n1", "product": "C=Cc1n[c]cc(CN)n1 + [H]", "bond_dissociation_enthalpy_kj_per_mol": 444}
{"substituent": "fluoromethyl", "molecule": "C=Cc1nccc(CF)n1", "product": "C=Cc1n[c]cc(CF)n1 + [H]", "bond_dissociation_enthalpy_kj_per_mol": 445}
{"substituent": "acetyl", "molecule": "C=Cc1nccc(C(C)=O)n1", "product": "C=Cc1n[c]cc(C(C)=O)n1 + [H]", "bond_dissociation_enthalpy_kj_per_mol": 446}
{"substituent": "amino", "molecule": "C=Cc1nccc(N)n1", "product": "C=Cc1n[c]cc(N)n1 + [H]", "bond_dissociation_enthalpy_kj_per_mol": 447}
{"substituent": "carbamoyl", "molecule": "C=Cc1nccc(C(N)=O)n1", "product": "C=Cc1n[c]cc(C(N)=O)n1 + [H]", "bond_dissociation_enthalpy_kj_per_mol": 447}
{"substituent": "bromo", "molecule": "C=Cc1nccc(Br)n1", "product": "C=Cc1n[c]cc(Br)n1 + [H]", "bond_dissociation_enthalpy_kj_per_mol": 447}
{"substituent": "cyano", "molecule": "C=Cc1nccc(C#N)n1", "product": "C=Cc1n[c]cc(C#N)n1 + [H]", "bond_dissociation_enthalpy_kj_per_mol": 448}
{"substituent": "acetamido", "molecule": "C=Cc1nccc(NC(C)=O)n1", "product": "C=Cc1n[c]cc(NC(C)=O)n1 + [H]", "bond_dissociation_enthalpy_kj_per_mol": 448}
{"substituent": "fluoro", "molecule": "C=Cc1nccc(F)n1", "product": "C=Cc1n[c]cc(F)n1 + [H]", "bond_dissociation_enthalpy_kj_per_mol": 451}

{"substituent": "H", "molecule": "CC(=O)OCP(C)C", "product": "CC(=O)O[CH]P(C)C + [H]", "bond_dissociation_enthalpy_kj_per_mol": 398}
{"substituent": "formyl", "molecule": "CP(C)COC(=O)CC=O", "product": "CP(C)[CH]OC(=O)CC=O + [H]", "bond_dissociation_enthalpy_kj_per_mol": 399}
{"substituent": "fluoro", "molecule": "CP(C)COC(=O)CF", "product": "CP(C)[CH]OC(=O)CF + [H]", "bond_dissociation_enthalpy_kj_per_mol": 400}
{"substituent": "methylsulfinyl", "molecule": "CP(C)COC(=O)CS(C)=O", "product": "CP(C)[CH]OC(=O)CS(C)=O + [H]", "bond_dissociation_enthalpy_kj_per_mol": 402}
{"substituent": "methoxymethyl", "molecule": "COCCC(=O)OCP(C)C", "product": "COCCC(=O)O[CH]P(C)C + [H]", "bond_dissociation_enthalpy_kj_per_mol": 403}
{"substituent": "dimethylamino", "molecule": "CN(C)CC(=O)OCP(C)C", "product": "CN(C)CC(=O)O[CH]P(C)C + [H]", "bond_dissociation_enthalpy_kj_per_mol": 404}